## Electron affinities of radicals, calculated (gas phase, 298.15 K, ±2 kJ/mol)

| radical | anion | electron affinity (kJ/mol) |
| --- | --- | --- |
| [C]#Cc1cccc(C)c1 | [C-]#Cc1cccc(C)c1 | 303.4 |